Conformers of COCC(=O)O[C@H](C)Cc1ccc(Cl)cc1 (computed, gas phase, atoms numbered as in the SMILES, hydrogens last, ±0.1 kcal/mol)

conformer	shape	ΔE (kcal/mol)
1	C1-O2-C3-C4 -74°; O2-C3-C4-O5 -1°; C3-C4-O6-C7 -177°; C4-O6-C7-C8 -91°; O6-C7-C9-C10 -62°	0.00
2	C1-O2-C3-C4 73°; O2-C3-C4-O5 2°; C3-C4-O6-C7 -177°; C4-O6-C7-C8 -87°; O6-C7-C9-C10 -63°	0.21
3	C1-O2-C3-C4 -76°; O2-C3-C4-O5 172°; C3-C4-O6-C7 -180°; C4-O6-C7-C8 -80°; O6-C7-C9-C10 63°	0.22
4	C1-O2-C3-C4 74°; O2-C3-C4-O5 1°; C3-C4-O6-C7 -175°; C4-O6-C7-C8 -87°; O6-C7-C9-C10 -61°	0.24
5	C1-O2-C3-C4 75°; O2-C3-C4-O5 -4°; C3-C4-O6-C7 180°; C4-O6-C7-C8 -84°; O6-C7-C9-C10 -175°	0.56